A distorted molecule: computed positions (Å), displacements from the relaxed shape (Å), forces (kcal/mol/Å, ±0.2) and work on the way back, half of force times distance (kcal/mol); atoms in the order of the SMILES, hydrogens last

## CC#C/C=N/OC(=O)CB(O)O

atom x y z dx dy dz Fx Fy Fz work
C1 -4.262 -0.404 3.509 0.058 0.027 -0.044 -10.0 -107.6 56.4 3.0
C2 -3.042 -0.583 2.771 0.048 -0.021 -0.014 58.9 4.9 -32.7 -1.6
C3 -1.971 -0.622 2.135 0.108 0.030 0.004 -194.8 24.8 112.4 9.9
C4 -0.986 -0.741 1.312 -0.120 0.077 -0.099 186.6 -68.3 -26.4 12.5
N5 -0.723 -0.042 0.281 -0.053 0.095 -0.061 6.2 0.7 -31.8 -0.8
O6 0.498 -0.508 -0.271 -0.106 -0.009 -0.110 2.3 -10.1 30.6 1.8
C7 0.940 0.194 -1.436 0.025 0.048 -0.116 470.0 -505.3 471.7 33.6
O8 0.360 0.786 -1.965 0.168 -0.149 -0.098 -514.6 524.1 -461.5 59.7
C9 2.368 -0.215 -1.679 0.102 0.067 0.124 -52.5 -58.7 -25.1 6.2
B10 3.011 0.894 -2.534 -0.040 0.037 0.050 86.8 16.4 -47.7 2.6
O11 4.433 0.743 -2.677 0.038 0.043 0.042 -15.3 88.4 -26.6 -1.1
O12 2.227 1.848 -3.252 -0.206 -0.081 -0.123 686.7 19.5 -404.3 46.7
H13 -4.410 0.460 4.032 -0.066 -0.066 -0.040 3.0 60.7 21.8 2.5
H14 -4.438 -1.237 4.387 -0.038 -0.011 0.096 27.2 38.3 -40.5 2.7
H15 -5.166 -0.652 3.026 0.019 -0.169 0.132 -18.0 3.4 -35.3 2.8
H16 -0.097 -1.496 1.779 0.025 0.024 0.006 -48.9 38.2 -40.1 0.3
H17 2.052 -1.020 -2.496 -0.044 0.077 0.017 27.1 26.9 28.4 -0.7
H18 2.734 -0.819 -0.831 -0.118 -0.114 0.160 11.7 19.5 -14.8 3.0
H19 4.903 1.611 -3.087 0.122 0.196 0.142 -44.7 -73.4 29.0 7.9
H20 1.661 1.785 -2.833 0.176 -0.119 0.106 -667.7 -42.3 436.4 33.1

Sum of the work: 224.0 kcal/mol. Energy above the relaxed shape: 214.4 kcal/mol